Conformers of C=C[C@]1(CC)CCCO[C@H](Cl)C1 (calculated, isolated molecules, atoms numbered as in the SMILES, hydrogens last, ±0.1 kcal/mol)

| conformer | shape | relative energy (kcal/mol) |
| --- | --- | --- |
| 1 | C1-C2-C3-C4 -126°; C2-C3-C4-C5 63° | 0.00 |
| 2 | C1-C2-C3-C4 123°; C2-C3-C4-C5 -66° | 0.59 |
| 3 | C1-C2-C3-C4 114°; C2-C3-C4-C5 56° | 1.49 |
| 4 | C1-C2-C3-C4 -128°; C2-C3-C4-C5 65° | 2.76 |
| 5 | C1-C2-C3-C4 -115°; C2-C3-C4-C5 67° | 2.90 |